Calculated bond dissociation enthalpies (gas phase, 298.15 K, some bonds left out, from a machine-learned potential, ±0.02 eV)

**COCNS(=O)(=O)CF**

bond,radicals formed,bond dissociation enthalpy (eV)
C-O,[CH3] + [O]CNS(=O)(=O)CF,3.689
C-O,C[O] + [CH2]NS(=O)(=O)CF,3.719
C-N,[CH2]OC + [NH]S(=O)(=O)CF,4.050
N-S,COC[NH] + O=[S](=O)CF,3.382
C-S,COCN[S](=O)=O + [CH2]F,3.113
C-F,[CH2]S(=O)(=O)NCOC + [F],4.760
C-H,[CH2]OCNS(=O)(=O)CF + [H],4.227
C-H,CO[CH]NS(=O)(=O)CF + [H],4.220
N-H,COC[N]S(=O)(=O)CF + [H],4.568
C-H,COCNS(=O)(=O)[CH]F + [H],4.393

**NC(=O)CNS(=O)(=O)c1cccc(C(N)=O)c1**

bond,radicals formed,bond dissociation enthalpy (eV)
C-N,[NH2] + NC(=O)c1cccc(S(=O)(=O)NC[C]=O)c1,4.482
C-C,N[C]=O + [CH2]NS(=O)(=O)c1cccc(C(N)=O)c1,3.723
C-N,[CH2]C(N)=O + [NH]S(=O)(=O)c1cccc(C(N)=O)c1,3.889
N-S,[NH]CC(N)=O + NC(=O)c1cccc([S](=O)=O)c1,3.281
C-S,NC(=O)CN[S](=O)=O + NC(=O)c1c[c]ccc1,3.822
C-C,NC(=O)CNS(=O)(=O)c1c[c]ccc1 + N[C]=O,4.481
C-N,NC(=O)CNS(=O)(=O)c1cccc([C]=O)c1 + [NH2],4.380
N-H,[NH]C(=O)CNS(=O)(=O)c1cccc(C(N)=O)c1 + [H],4.868
C-H,NC(=O)[CH]NS(=O)(=O)c1cccc(C(N)=O)c1 + [H],3.801
N-H,NC(=O)C[N]S(=O)(=O)c1cccc(C(N)=O)c1 + [H],4.461
C-H,NC(=O)CNS(=O)(=O)c1[c]ccc(C(N)=O)c1 + [H],4.995
C-H,NC(=O)CNS(=O)(=O)c1c[c]cc(C(N)=O)c1 + [H],4.910
C-H,NC(=O)CNS(=O)(=O)c1cc[c]c(C(N)=O)c1 + [H],4.878
N-H,[NH]C(=O)c1cccc(S(=O)(=O)NCC(N)=O)c1 + [H],4.966
C-H,NC(=O)CNS(=O)(=O)c1[c]c(C(N)=O)ccc1 + [H],4.882

**NCCNS(=O)(=O)CCl**

bond,radicals formed,bond dissociation enthalpy (eV)
C-N,[NH2] + [CH2]CNS(=O)(=O)CCl,3.828
C-C,[CH2]N + [CH2]NS(=O)(=O)CCl,3.483
C-N,[CH2]CN + [NH]S(=O)(=O)CCl,4.057
N-S,[NH]CCN + O=[S](=O)CCl,3.384
C-S,NCCN[S](=O)=O + [CH2]Cl,2.950
C-Cl,[CH2]S(=O)(=O)NCCN + [Cl],3.568
N-H,[NH]CCNS(=O)(=O)CCl + [H],4.346
C-H,N[CH]CNS(=O)(=O)CCl + [H],4.058
C-H,NC[CH]NS(=O)(=O)CCl + [H],4.101
N-H,NCC[N]S(=O)(=O)CCl + [H],4.456
C-H,NCCNS(=O)(=O)[CH]Cl + [H],4.227

**CN(c1ccc2ccccc2c1)C1CSCSC1**

bond,radicals formed,bond dissociation enthalpy (eV)
C-N,[CH3] + c1ccc2cc([N]C3CSCSC3)ccc2c1,2.823
C-N,C[N]C1CSCSC1 + [c]1ccc2ccccc2c1,4.028
C-N,C[N]c1ccc2ccccc2c1 + [CH]1CSCSC1,2.826
C-H,[CH2]N(c1ccc2ccccc2c1)C1CSCSC1 + [H],3.891
C-H,CN(c1[c]cc2ccccc2c1)C1CSCSC1 + [H],4.761
C-H,CN(c1c[c]c2ccccc2c1)C1CSCSC1 + [H],4.889
C-H,CN(c1ccc2[c]cccc2c1)C1CSCSC1 + [H],4.860
C-H,CN(c1ccc2c[c]ccc2c1)C1CSCSC1 + [H],4.859
C-H,CN(c1ccc2cc[c]cc2c1)C1CSCSC1 + [H],4.880
C-H,CN(c1ccc2ccc[c]c2c1)C1CSCSC1 + [H],4.859
C-H,CN(c1[c]c2ccccc2cc1)C1CSCSC1 + [H],4.830
C-H,CN([C]1CSCSC1)c1ccc2ccccc2c1 + [H],3.779
C-H,CN(c1ccc2ccccc2c1)C1CS[CH]SC1 + [H],3.851